Reaction energies, calculated (gas phase, 298.15 K, from a machine-learned potential, ±3 kJ/mol)

reaction: heat of reaction (kJ/mol)
- CCN1CC(F)CC1=O + ClCl = CCN1CC(F)C(Cl)C1=O + Cl: -108.6
- CCN1CC(F)CC1=O + C = CC + CN1CC(F)CC1=O: 17.5
- C=C(C)C(=O)CCC(=O)CC(C)=O + C#N = C=C(C)C(=O)CCC(O)(C#N)CC(C)=O: -43.2
- C=C(C)C(=O)CCC(=O)CC(C)=O + NO = C=C(C)C(=O)CCC(CC(C)=O)=NO + O: -35.1
- OCC(O)c1ccccc1 + C = Cc1ccccc1 + OCCO: 27.0
- OCC(O)c1ccccc1 = C=C(O)c1ccccc1 + O: 17.6
- N#CC(Br)CC1CC1 + ClCl = N#CC(Br)CC1CC1Cl + Cl: -118.0
- N#CC(Br)CC1CC1 + ClCl = N#CC(Br)C(Cl)C1CC1 + Cl: -117.1
- CS(=O)(=O)OCCCl + N = NCCCl + CS(=O)(=O)O: -3.5
- CS(=O)(=O)OCCCl = C=COS(C)(=O)=O + Cl: 60.4